Distorted molecules: computed positions (bohr) and forces (hartree/bohr, ±0.00018); atoms in the order of the SMILES, hydrogens last

# Br[C@@H]1C[C@@H]1c1cccs1

Energy above the relaxed shape: 0.0053 hartree

| atom | x (bohr) | y (bohr) | z (bohr) | Fx (hartree/bohr) | Fy (hartree/bohr) | Fz (hartree/bohr) |
| --- | --- | --- | --- | --- | --- | --- |
| Br1 | 5.152 | 0.795 | -0.721 | 0.0039 | 0.0029 | -0.0003 |
| C2 | 3.273 | -2.132 | -1.579 | -0.0124 | 0.0155 | 0.0024 |
| C3 | 1.291 | -1.960 | -3.587 | 0.0124 | -0.0030 | -0.0190 |
| C4 | 0.471 | -2.163 | -0.943 | -0.0077 | -0.0210 | 0.0236 |
| C5 | -0.793 | -0.036 | 0.313 | 0.0005 | 0.0056 | 0.0195 |
| C6 | -0.868 | 0.454 | 2.883 | 0.0119 | -0.0193 | 0.0020 |
| C7 | -2.280 | 2.622 | 3.466 | -0.0100 | 0.0205 | 0.0348 |
| C8 | -3.253 | 3.805 | 1.396 | -0.0065 | 0.0055 | -0.0016 |
| S9 | -2.492 | 2.207 | -1.264 | 0.0014 | -0.0007 | -0.0162 |
| H10 | 4.375 | -3.798 | -1.330 | 0.0019 | -0.0084 | 0.0002 |
| H11 | 1.090 | -0.153 | -4.519 | -0.0007 | 0.0004 | 0.0018 |
| H12 | 1.151 | -3.556 | -4.834 | -0.0033 | -0.0035 | -0.0019 |
| H13 | -0.194 | -4.009 | -0.196 | 0.0053 | 0.0125 | -0.0116 |
| H14 | 0.090 | -0.756 | 4.304 | -0.0083 | 0.0111 | -0.0133 |
| H15 | -2.638 | 3.390 | 5.409 | 0.0073 | -0.0120 | -0.0219 |
| H16 | -4.419 | 5.493 | 1.285 | 0.0045 | -0.0061 | 0.0017 |

# CP(C)C1=CCC[C@@H]1CCl

Energy above the relaxed shape: 0.0143 hartree

| atom | x (bohr) | y (bohr) | z (bohr) | Fx (hartree/bohr) | Fy (hartree/bohr) | Fz (hartree/bohr) |
| --- | --- | --- | --- | --- | --- | --- |
| C1 | 1.411 | 2.857 | 4.615 | 0.0124 | 0.0048 | -0.0300 |
| P2 | 0.721 | -0.352 | 3.404 | -0.0041 | 0.0011 | 0.0129 |
| C3 | 3.938 | -1.538 | 2.880 | 0.0161 | 0.0317 | 0.0106 |
| C4 | -0.265 | 0.286 | 0.209 | 0.0128 | 0.0102 | 0.0156 |
| C5 | -0.801 | 2.572 | -0.774 | -0.0004 | -0.0325 | -0.0316 |
| C6 | -1.599 | 2.252 | -3.522 | -0.0511 | -0.0078 | 0.0231 |
| C7 | -0.814 | -0.421 | -4.177 | -0.0058 | -0.0188 | 0.0103 |
| C8 | -0.678 | -1.904 | -1.587 | -0.0345 | 0.0481 | -0.0224 |
| C9 | -3.219 | -3.127 | -0.932 | 0.0288 | -0.0103 | -0.0067 |
| Cl10 | -3.809 | -5.768 | -2.892 | -0.0021 | -0.0088 | -0.0069 |
| H11 | -0.327 | 3.923 | 4.843 | -0.0016 | 0.0011 | -0.0015 |
| H12 | 2.735 | 3.885 | 3.290 | -0.0156 | -0.0086 | 0.0120 |
| H13 | 2.334 | 2.769 | 6.408 | 0.0047 | -0.0045 | 0.0129 |
| H14 | 3.940 | -3.343 | 2.008 | -0.0008 | -0.0149 | -0.0121 |
| H15 | 4.854 | -1.782 | 4.736 | -0.0047 | 0.0014 | -0.0052 |
| H16 | 5.100 | -0.127 | 1.806 | -0.0094 | -0.0148 | 0.0052 |
| H17 | -0.693 | 4.371 | 0.071 | 0.0012 | 0.0144 | 0.0137 |
| H18 | -3.778 | 2.460 | -3.630 | 0.0319 | -0.0009 | -0.0002 |
| H19 | -0.825 | 3.572 | -4.789 | 0.0100 | 0.0205 | -0.0141 |
| H20 | 1.021 | -0.343 | -5.062 | 0.0074 | -0.0042 | -0.0011 |
| H21 | -2.115 | -1.385 | -5.450 | 0.0015 | 0.0019 | -0.0022 |
| H22 | 0.776 | -3.238 | -1.619 | 0.0222 | -0.0231 | 0.0038 |
| H23 | -4.758 | -1.887 | -1.184 | -0.0153 | 0.0169 | -0.0006 |
| H24 | -3.139 | -3.840 | 0.949 | -0.0036 | -0.0029 | 0.0147 |